Arch cut from silver, Ag40, computed

Root-mean-square spreads of the atoms along three axes (Å): as cut 6.5 × 2.9 × 1.4, relaxed 2.8 × 2.4 × 2.0

Energy released: 17.3 eV, error not measured

---

Boat cut from germanium, Ge10H16, heated, 1.5 ps at each temperature

temperature (K): 300, 700, 1100, 1600, 2200
bonds left from before heating: 100%, 100%, 100%, 100%, 93%
pieces: 1, 1, 1, 1, 2
outcome: holds its shape, holds its shape, holds its shape, holds its shape, loses a piece

Pieces at the end of 2200 K: Ge10H14 and H2

---

Chain link cut from copper chloride, Cu20Cl20

Root-mean-square spreads of the atoms along three axes (Å): as cut 5.2 × 5.1 × 0.9, relaxed 3.7 × 2.3 × 1.9

Energy released: 21.3 eV, ±2%

As cut (Å):
Cu -10.59 0.02 0.01
Cl -9.28 1.30 1.35
Cu -7.94 -2.63 -0.01
Cu -7.96 2.65 -0.03
Cl -6.64 -4.00 -1.30
Cl -6.63 1.32 -1.34
Cl -6.65 3.97 1.31
Cu -5.30 -5.30 0.00
Cu -5.30 0.01 -0.00
Cu -5.33 5.33 -0.00
Cl -3.97 -6.63 -1.31
Cl -3.95 1.32 1.32
Cl -3.94 6.63 1.35
Cu -2.64 -7.97 -0.01
Cu -2.66 2.67 0.02
Cu -2.65 7.97 0.02
Cl -1.31 -6.64 1.34
Cl -1.33 1.34 -1.35
Cl -1.32 9.32 1.27
Cu -0.02 -5.27 0.03
Cu -0.02 -0.03 0.00
Cu 0.03 10.63 0.03
Cl 1.32 -6.66 -1.31
Cl 1.32 1.33 1.30
Cl 1.36 9.32 -1.36
Cu 2.62 -7.96 -0.03
Cu 2.62 2.66 -0.03
Cu 2.67 7.97 0.02
Cl 3.96 -6.60 1.32
Cl 4.01 1.34 -1.35
Cl 3.97 6.63 -1.35
Cu 5.31 -5.31 0.03
Cu 5.32 -0.01 0.00
Cu 5.29 5.31 -0.00
Cl 6.64 -3.96 1.31
Cl 6.65 -1.36 -1.34
Cl 6.64 1.36 1.33
Cl 6.63 4.00 -1.31
Cu 7.97 -2.68 -0.01
Cu 7.97 2.64 0.01

Relaxed (Å):
Cu (-6.19, -3.10, 0.17); Cl (-5.69, -2.08, 1.98); Cu (-5.26, -0.62, 0.48); Cu (-5.27, 2.21, 0.61); Cl (-6.77, -4.02, -1.66); Cl (-5.08, 0.87, -1.04); Cl (-5.35, 3.61, 2.22); Cu (-5.08, -2.91, -2.34); Cu (-2.44, -1.42, 1.41); Cu (-3.41, 3.91, 1.38); Cl (-3.33, -1.89, -3.00); Cl (-2.62, 0.64, 2.01); Cl (-1.56, 4.15, 0.36); Cu (-2.76, -2.58, -1.06); Cu (-2.07, 0.91, -0.05); Cu (-0.49, 3.62, 2.13); Cl (-2.41, -3.50, 0.84); Cl (-1.36, 1.16, -2.07); Cl (0.68, 3.27, 3.88); Cu (-0.50, -0.76, -1.66); Cu (1.27, 1.42, -1.55); Cu (2.14, 4.05, 2.53); Cl (0.57, -2.58, -1.33); Cl (1.21, 1.45, 0.68); Cl (3.54, 4.90, 1.17); Cu (0.34, -2.14, 0.76); Cu (3.33, 1.69, 0.30); Cu (2.31, 4.32, -0.48); Cl (0.14, -1.81, 2.87); Cl (2.09, 0.53, -3.41); Cl (1.04, 3.95, -2.17); Cu (1.99, -0.75, 2.90); Cu (3.14, -0.58, -1.91); Cu (2.92, 3.32, -3.03); Cl (3.91, 0.15, 3.08); Cl (4.31, -1.87, -0.67); Cl (5.48, 1.82, 0.15); Cl (4.88, 3.05, -3.86); Cu (4.10, -0.80, 1.17); Cu (5.13, 2.42, -1.85)